Proton affinities, computed (gas phase, 298.15 K, from a machine-learned potential, ±2 kJ/mol):

**CCc1nc(S(C)(=O)=O)co1**

ion formed	atom	proton affinity (kJ/mol)
CCc1[nH+]c(S(C)(=O)=O)co1	N	879.7
CCc1nc(S(C)(=O)=[OH+])co1	O	822.2

**CCc1nc(S)co1**

ion formed	atom	proton affinity (kJ/mol)
CCc1[nH+]c(S)co1	N	908.1
CCc1nc([SH2+])co1	S	781.2

**CCc1nc(SC)co1**

ion formed	atom	proton affinity (kJ/mol)
CCc1[nH+]c(SC)co1	N	920.4
CCc1nc([SH+]C)co1	S	835.3

**CCc1ncco1**

ion formed	atom	proton affinity (kJ/mol)
CCc1[nH+]cco1	N	912.7